**Computed geometry (isolated molecules, Å, at the energy minimum)**

32
C11H18NOP
P 0.43 -2.02 2.65
H 1.42 2.46 -2.21
C 0.31 -1.09 1.08
H -1.54 -1.73 -4.27
N -1.36 -1.21 -3.42
C 0.58 0.27 0.97
H 0.46 -2.15 -3.11
H 1.60 -0.23 3.81
C -1.35 -2.41 2.90
C 0.15 0.19 -1.41
H 1.08 4.93 -2.16
H 0.43 4.81 -0.52
H -0.85 -2.94 -2.24
C 0.51 0.90 -0.27
H -0.28 2.85 -1.91
H -1.47 -2.90 3.87
H -0.23 -2.87 -0.01
H 0.85 0.87 1.83
C -0.12 -1.18 -1.31
H 2.12 4.41 -0.83
H -1.69 -3.09 2.13
H -1.97 -1.51 2.87
C 0.61 -0.67 3.88
H -2.25 -1.08 -2.96
H 0.51 -1.11 4.87
C -0.04 -1.81 -0.07
C 1.12 4.36 -1.24
H -0.15 0.10 3.76
C 0.73 2.92 -1.50
H 0.07 0.66 -2.38
O 0.80 2.23 -0.26
C -0.46 -1.96 -2.55
SMILES: CCOc1cc(CN)cc(P(C)C)c1